**Tautomeric equilibria, computed (isolated molecules, 298.15 K, ±1.5 kJ/mol)**

| tautomer A | tautomer B | ΔH (A to B) (kJ/mol) | ΔG (A to B) (kJ/mol) | B at equilibrium (%) |
| --- | --- | --- | --- | --- |
| N#CC(O)C(O)C=O | N#CC(O)C(=O)CO | -3 | -5 | 86 |
| N#CC(O)C(O)C=O | N#CC(O)=C(O)CO | 14 | 11 | 1 |
| N#CC(O)C(O)C=O | N#CC(=O)C(O)CO | 4 | 3 | 25 |
| N#CC(O)C(O)C=O | N#CC(O)C(O)=CO | 31 | 26 | <1 |
| O=[N+]([O-])CCCCS | [O-][N+](O)=CCCCS | 50 | 51 | <1 |
| NC(=O)NC(=O)O | NC(O)=NC(=O)O | 42 | 43 | <1 |
| NC(=O)NC(=O)O | NC(=O)N=C(O)O | 44 | 46 | <1 |
| NC(=O)NC(=O)O | N=C(O)NC(=O)O | 64 | 67 | <1 |
| NC(=O)NC(=O)O | N=C(O)N=C(O)O | 101 | 105 | <1 |
| CC(C)OC(=O)CN | CC(C)OC(O)=CN | 111 | 112 | <1 |
| CC(C)OC(=O)CN | CC(C)OC(O)C=N | 96 | 99 | <1 |
| COC1CC(=O)NC1=O | COC1C=C(O)N=C1O | 145 | 145 | <1 |
| COC1CC(=O)NC1=O | COC1=C(O)NC(=O)C1 | 103 | 101 | <1 |
| COC1CC(=O)NC1=O | COc1cc(O)[nH]c1O | 159 | 153 | <1 |
| COC1CC(=O)NC1=O | COC1CC(O)=NC1=O | 67 | 67 | <1 |
| C#CC(N)C(=O)OCF | C#CC(=N)C(O)OCF | 54 | 56 | <1 |
| C#CC(N)C(=O)OCF | C#CC(N)=C(O)OCF | 68 | 68 | <1 |